# Conformers (computed, isolated molecules, atoms numbered as in the SMILES, hydrogens last, ±0.4 kJ/mol)

## CC(=O)SCC1CC1

| conformer | shape | relative energy (kJ/mol) |
| --- | --- | --- |
| 1 | C1-C2-S4-C5 -179°; C2-S4-C5-C6 96°; S4-C5-C6-C7 -153° | 0.00 |
| 2 | C1-C2-S4-C5 -177°; C2-S4-C5-C6 -80°; S4-C5-C6-C7 -151° | 1.06 |
| 3 | C1-C2-S4-C5 -179°; C2-S4-C5-C6 178°; S4-C5-C6-C7 -149° | 3.73 |
| 4 | C1-C2-S4-C5 -180°; C2-S4-C5-C6 -95°; S4-C5-C6-C7 37° | 5.33 |

## Cc1cc(Cl)ccc1N[C@@H]1CS[C@H]2CCO[C@@H]2C1

| conformer | shape | relative energy (kJ/mol) |
| --- | --- | --- |
| 1 | C7-C8-N9-C10 11°; C8-N9-C10-C11 -85°; N9 on C10 equatorial; C14 on C13 equatorial; O16 on C17 equatorial | 0.00 |
| 2 | C7-C8-N9-C10 -12°; C8-N9-C10-C11 -150°; N9 on C10 equatorial; C14 on C13 equatorial; O16 on C17 equatorial | 6.12 |
| 3 | C7-C8-N9-C10 112°; C8-N9-C10-C11 -59°; N9 on C10 equatorial; C14 on C13 equatorial; O16 on C17 equatorial | 7.75 |
| 4 | C7-C8-N9-C10 117°; C8-N9-C10-C11 -52°; N9 on C10 equatorial; C14 on C13 equatorial; O16 on C17 equatorial | 8.02 |
| 5 | C7-C8-N9-C10 -109°; C8-N9-C10-C11 -167°; N9 on C10 equatorial; C14 on C13 equatorial; O16 on C17 equatorial | 10.13 |

## Cc1cc(Cl)ccc1N[C@@H]1CS[C@H]2CCO[C@H]2C1

| conformer | shape | relative energy (kJ/mol) |
| --- | --- | --- |
| 1 | C7-C8-N9-C10 18°; C8-N9-C10-C11 -176° | 0.00 |
| 2 | C7-C8-N9-C10 -13°; C8-N9-C10-C11 -152° | 2.00 |
| 3 | C7-C8-N9-C10 93°; C8-N9-C10-C11 -76°; N9 on C10 equatorial; C14 on C13 equatorial; O16 on C17 axial | 3.26 |
| 4 | C7-C8-N9-C10 12°; C8-N9-C10-C11 55°; N9 on C10 equatorial; C14 on C13 equatorial; O16 on C17 axial | 5.44 |
| 5 | C7-C8-N9-C10 -15°; C8-N9-C10-C11 -152° | 5.72 |

## CN[C@@H]1CN[C@@H]2C[C@@H](Cl)[C@@]2(C(F)F)[C@H]1N

| conformer | shape | relative energy (kJ/mol) |
| --- | --- | --- |
| 1 | C1-N2-C3-C4 -155°; C8-C10-C11-F12 -37°; C10-C14-N15-H30 -178°; N2 on C3 axial; C7 on C6 equatorial; C8 on C10 equatorial; C11 on C10 axial; N15 on C14 axial | 0.00 |
| 2 | C1-N2-C3-C4 -77°; C8-C10-C11-F12 -43°; C10-C14-N15-H30 50° | 2.87 |
| 3 | C1-N2-C3-C4 59°; C8-C10-C11-F12 73°; C10-C14-N15-H30 49° | 11.11 |
| 4 | C1-N2-C3-C4 -69°; C8-C10-C11-F12 -44°; C10-C14-N15-H30 180° | 12.72 |
| 5 | C1-N2-C3-C4 -164°; C8-C10-C11-F12 63°; C10-C14-N15-H30 -64° | 16.10 |

## CN[C@@H]1CN[C@@H]2C[C@H](Cl)[C@]2(C(F)F)[C@H]1N

| conformer | shape | relative energy (kJ/mol) |
| --- | --- | --- |
| 1 | C1-N2-C3-C4 -80°; C8-C10-C11-F12 54°; C10-C14-N15-H30 59°; hydrogen bond N2-H···N15 2.24 Å | 0.00 |
| 2 | C1-N2-C3-C4 51°; C8-C10-C11-F12 159°; C10-C14-N15-H30 -81°; hydrogen bond N15-H···N2 2.26 Å | 2.28 |
| 3 | C1-N2-C3-C4 -80°; C8-C10-C11-F12 57°; C10-C14-N15-H30 59°; N2 on C3 equatorial; C7 on C6 axial; C8 on C10 axial; C11 on C10 axial; N15 on C14 equatorial; hydrogen bond N2-H···N15 2.25 Å | 5.44 |
| 4 | C1-N2-C3-C4 53°; C8-C10-C11-F12 72°; C10-C14-N15-H30 -70° | 10.33 |
| 5 | C1-N2-C3-C4 -138°; C8-C10-C11-F12 43°; C10-C14-N15-H30 -70° | 10.56 |

## C=CCC(=N)OCCF

| conformer | shape | relative energy (kJ/mol) |
| --- | --- | --- |
| 1 | C1-C2-C3-C4 -110°; C2-C3-C4-N5 17°; C3-C4-O6-C7 -177°; C4-O6-C7-C8 -81°; O6-C7-C8-F9 -67° | 0.00 |
| 2 | C1-C2-C3-C4 110°; C2-C3-C4-N5 -18°; C3-C4-O6-C7 178°; C4-O6-C7-C8 -80°; O6-C7-C8-F9 -67° | 0.10 |
| 3 | C1-C2-C3-C4 111°; C2-C3-C4-N5 -20°; C3-C4-O6-C7 175°; C4-O6-C7-C8 -179°; O6-C7-C8-F9 68° | 0.62 |
| 4 | C1-C2-C3-C4 -111°; C2-C3-C4-N5 19°; C3-C4-O6-C7 -177°; C4-O6-C7-C8 -179°; O6-C7-C8-F9 -177° | 4.38 |
| 5 | C1-C2-C3-C4 111°; C2-C3-C4-N5 -17°; C3-C4-O6-C7 -180°; C4-O6-C7-C8 -82°; O6-C7-C8-F9 -172° | 4.73 |